# Calculated acidities (gas phase, 298.15 K, from a machine-learned potential, ±2 kJ/mol)

## CN(C)c1nc(CN)cs1

| ion formed | atom | deprotonation enthalpy (kJ/mol) |
| --- | --- | --- |
| CN(C)c1nc(C[NH-])cs1 | N | 1655.2 |

## CN(C)c1nc(N)cs1

| ion formed | atom | deprotonation enthalpy (kJ/mol) |
| --- | --- | --- |
| CN(C)c1nc([NH-])cs1 | N | 1548.7 |

## CN(C)c1nc(O)cs1

| ion formed | atom | deprotonation enthalpy (kJ/mol) |
| --- | --- | --- |
| CN(C)c1nc([O-])cs1 | O | 1466.2 |

## CN(C)c1nc(S(C)(=O)=O)cs1

| ion formed | atom | deprotonation enthalpy (kJ/mol) |
| --- | --- | --- |
| [CH2-]S(=O)(=O)c1csc(N(C)C)n1 | C | 1527.9 |

## CN(C)c1nc(S)cs1

| ion formed | atom | deprotonation enthalpy (kJ/mol) |
| --- | --- | --- |
| CN(C)c1nc([S-])cs1 | S | 1430.4 |